Computed proton affinities (gas phase, 298.15 K, from a machine-learned potential, ±2 kJ/mol)

**CN(C)C=Cc1ccccc1**

| ion formed | atom | proton affinity (kJ/mol) |
| --- | --- | --- |
| C[NH+](C)C=Cc1ccccc1 | N | 931 |

**Cc1cnc(N)[nH]1**

| ion formed | atom | proton affinity (kJ/mol) |
| --- | --- | --- |
| Cc1cnc([NH3+])[nH]1 | N | 853 |

**NC(=O)c1cc(C(=O)O)no1**

| ion formed | atom | proton affinity (kJ/mol) |
| --- | --- | --- |
| NC(=[OH+])c1cc(C(=O)O)no1 | O | 829 |
| NC(=O)c1cc(C(=O)O)[nH+]o1 | N | 818 |
| NC(=O)c1cc(C(O)=[OH+])no1 | O | 792 |
| NC(=O)c1cc(C(=O)[OH2+])no1 | O | 711 |

**CS(=O)(=O)CC(=O)Nc1cccc(CO)c1**

| ion formed | atom | proton affinity (kJ/mol) |
| --- | --- | --- |
| CS(=O)(=O)CC(=[OH+])Nc1cccc(CO)c1 | O | 885 |
| CS(=O)(=O)CC(=O)Nc1cccc(C[OH2+])c1 | O | 851 |

**C=CC=CS**

| ion formed | atom | proton affinity (kJ/mol) |
| --- | --- | --- |
| C=CC=C[SH2+] | S | 787 |

**CCC(N)c1ccncc1**

| ion formed | atom | proton affinity (kJ/mol) |
| --- | --- | --- |
| CCC(N)c1cc[nH+]cc1 | N | 960 |
| CCC([NH3+])c1ccncc1 | N | 908 |

**C#Cc1cnccc1CN**

| ion formed | atom | proton affinity (kJ/mol) |
| --- | --- | --- |
| C#Cc1c[nH+]ccc1CN | N | 949 |
| C#Cc1cnccc1C[NH3+] | N | 914 |

**COC(C)COC(C)=O**

| ion formed | atom | proton affinity (kJ/mol) |
| --- | --- | --- |
| C[OH+]C(C)COC(C)=O | O | 896 |
| COC(C)COC(C)=[OH+] | O | 895 |
| COC(C)C[OH+]C(C)=O | O | 798 |